Electron affinities of radicals, computed (gas phase, 298.15 K, from a machine-learned potential, ±0.02 eV):

radical,anion,electron affinity (eV)
CN(C)c1nc([NH])co1,CN(C)c1nc([NH-])co1,1.092
CCc1nc([NH])co1,CCc1nc([NH-])co1,1.236
CN(C)c1coc([NH])n1,CN(C)c1coc([NH-])n1,1.750
CN(C)c1coc([O])n1,CN(C)c1coc([O-])n1,2.102
CCc1nc([S])co1,CCc1nc([S-])co1,2.196
CN(C)c1coc([S])n1,CN(C)c1coc([S-])n1,2.503